Bonds broken and formed (calculated, gas phase, 298.15 K, bond dissociation enthalpies in kcal/mol, ±0.5 kcal/mol):

C#Cc1cc(C(F)(F)F)no1 + [H][H] (hydrogen) -> F (hydrogen fluoride) + C#Cc1cc(C(F)F)no1: ΔH -10.5 kcal/mol
  broken: F-C in C#Cc1cc(C(F)(F)F)no1 125.4, H-H in [H][H] (hydrogen) 104.1
  formed: F-H in F (hydrogen fluoride) 136.3, C-H in C#Cc1cc(C(F)F)no1 103.7

C#Cc1cc(C(N)=O)no1 + Cl (hydrogen chloride) -> C#CCl (chloroacetylene) + NC(=O)c1ccon1: ΔH 18.6 kcal/mol
  broken: C-C in C#Cc1cc(C(N)=O)no1 144.8, Cl-H in Cl (hydrogen chloride) 103.0
  formed: C-Cl in C#CCl (chloroacetylene) 109.6, C-H in NC(=O)c1ccon1 119.6

C#Cc1cc(C2CC2)no1 + Cl (hydrogen chloride) -> ClC1CC1 (chlorocyclopropane) + C#Cc1ccno1: ΔH 13.3 kcal/mol
  broken: C-C in C#Cc1cc(C2CC2)no1 119.1, Cl-H in Cl (hydrogen chloride) 103.0
  formed: C-Cl in ClC1CC1 (chlorocyclopropane) 91.7, C-H in C#Cc1ccno1 117.1

C#Cc1cc(C2CC2)on1 + S (hydrogen sulfide) -> C#Cc1cc(S)on1 + C1CC1 (cyclopropane): ΔH 10.2 kcal/mol
  broken: C-C in C#Cc1cc(C2CC2)on1 121.2, S-H in S (hydrogen sulfide) 90.9
  formed: C-S in C#Cc1cc(S)on1 93.2, C-H in C1CC1 (cyclopropane) 108.7